Bonds broken and formed (computed, gas phase, 298.15 K, bond dissociation enthalpies in kcal/mol, ±0.5 kcal/mol)

O=C(O)CC=CC1CO1 + hydrogen bromide (Br) → O=C(O)CBr + vinyloxirane (C=CC1CO1); broken C-C in O=C(O)CC=CC1CO1 97.4, Br-H in hydrogen bromide (Br) 87.2; formed C-Br in O=C(O)CBr 62.0, C-H in vinyloxirane (C=CC1CO1) 112.2; ΔH 184.6 - 174.2 = 10.4 kcal/mol

CCC#CCSC + hydrogen chloride (Cl) → CSCC#CCCl + methane (C); broken C-C in CCC#CCSC 78.3, Cl-H in hydrogen chloride (Cl) 103.0; formed C-Cl in CSCC#CCCl 69.8, C-H in methane (C) 104.7; ΔH 181.3 - 174.5 = 6.8 kcal/mol

COC(CCN)OC + water (O) → COC(CO)OC + methylamine (CN); broken C-C in COC(CCN)OC 83.3, O-H in water (O) 118.6; formed C-O in COC(CO)OC 95.4, C-H in methylamine (CN) 92.7; ΔH 201.9 - 188.1 = 13.8 kcal/mol

Cc1cc(C(F)F)no1 + hydrogen chloride (Cl) → Cc1cc(Cl)no1 + FCF; broken C-C in Cc1cc(C(F)F)no1 109.2, Cl-H in hydrogen chloride (Cl) 103.0; formed C-Cl in Cc1cc(Cl)no1 97.9, C-H in FCF 101.6; ΔH 212.2 - 199.5 = 12.7 kcal/mol